# Geometry and vibrations, calculated (gas phase, Å, at the energy minimum)

## NC[C@]12CCC[C@@H]1c1nccnc1N2, C10H14N4

28
NC[C@]12CCC[C@@H]1c1nccnc1N2 C10H14N4
N 1.4514 2.2893 -0.6833
C 0.4946 1.2134 -0.9513
C 0.8376 0.0176 -0.0476
C 2.0175 -0.7494 -0.6264
C 1.3374 -1.5789 -1.7645
C -0.2011 -1.6017 -1.4770
C -0.2296 -1.0822 -0.0554
C -1.2831 -0.4629 0.8016
N -2.5728 -0.6661 0.8934
C -3.1775 0.0311 1.8887
C -2.4830 0.8691 2.7360
N -1.1513 1.0905 2.6423
C -0.5753 0.4155 1.6740
N 0.7814 0.4590 1.3521
H 2.3283 2.1156 -1.1562
H 1.1028 3.1706 -1.0317
H -0.5018 1.5785 -0.6970
H 0.4746 0.9084 -2.0008
H 2.4361 -1.4037 0.1370
H 2.8214 -0.1180 -1.0034
H 1.5387 -1.1394 -2.7399
H 1.7409 -2.5892 -1.7853
H -0.7439 -0.9479 -2.1576
H -0.6213 -2.5994 -1.5720
H 0.2019 -1.8725 0.5774
H -4.2444 -0.0997 1.9948
H -3.0023 1.4004 3.5214
H 1.2225 1.3521 1.5308

Vibrational wavenumbers, cm⁻¹: 89, 120, 129, 188, 212, 224, 237, 301, 315, 356, 426, 440, 480, 548, 569, 599, 629, 666, 669, 752, 769, 794, 815, 846, 848, 858, 878, 917, 934, 965, 970, 989, 1020, 1033, 1062, 1086, 1097, 1111, 1138, 1186, 1196, 1221, 1230, 1240, 1270, 1276, 1300, 1312, 1321, 1336, 1351, 1363, 1404, 1412, 1423, 1453, 1482, 1493, 1507, 1515, 1526, 1625, 1632, 1662, 2960, 3022, 3061, 3070, 3077, 3080, 3102, 3118, 3133, 3186, 3208, 3516, 3548, 3602
Zero-point energy: 631.0 kJ/mol
Entropy at 298.15 K (vibrations below 60 cm^-1 counted as 60): 429.3 J/(mol K)
Rotational constants (GHz): 1.303, 0.590, 0.476

## CN(C)/C=N/CCF, C5H11FN2

19
CN(C)/C=N/CCF C5H11FN2
C 2.3703 0.0637 1.1235
N 1.0041 -0.4079 1.0905
C 0.2030 -0.1128 2.2580
C 0.3725 -0.4617 -0.1182
N -0.8954 -0.4413 -0.2508
C -1.3883 -0.5556 -1.6046
C -1.9856 0.7505 -2.0646
F -0.9768 1.6946 -2.2210
H 2.8844 -0.2421 0.2151
H 2.8881 -0.3733 1.9759
H 2.4277 1.1542 1.2048
H 0.7610 -0.3961 3.1483
H -0.7228 -0.6763 2.2060
H -0.0476 0.9510 2.3165
H 1.0561 -0.5587 -0.9665
H -2.1765 -1.3114 -1.6405
H -0.6085 -0.8516 -2.3187
H -2.6849 1.1362 -1.3249
H -2.4806 0.6386 -3.0289

Vibrational wavenumbers, cm⁻¹: 39, 74, 115, 158, 171, 217, 226, 341, 359, 370, 470, 509, 610, 885, 886, 946, 990, 1073, 1088, 1101, 1132, 1137, 1146, 1177, 1257, 1294, 1300, 1383, 1402, 1422, 1438, 1446, 1474, 1489, 1489, 1496, 1508, 1516, 1539, 1717, 2980, 2999, 3010, 3046, 3053, 3066, 3086, 3098, 3124, 3132, 3160
Zero-point energy: 431.5 kJ/mol
Entropy at 298.15 K (vibrations below 60 cm^-1 counted as 60): 402.3 J/(mol K)
Rotational constants (GHz): 3.944, 0.965, 0.896

## O=C1NC(=O)[C@H](CF)[C@H]1Cl, C5H5ClFNO2

15
O=C1NC(=O)[C@H](CF)[C@H]1Cl C5H5ClFNO2
O -0.6285 2.7571 -1.0589
C -0.2566 1.7390 -0.5485
N 0.9478 1.5528 0.1101
C 1.1031 0.3119 0.6987
O 2.0767 -0.0689 1.2910
C -0.1963 -0.4556 0.4849
C 0.0575 -1.8800 0.0591
F 0.6734 -1.8732 -1.1842
C -0.9703 0.3875 -0.5239
Cl -2.6860 0.5642 -0.1431
H 1.6506 2.2729 0.1651
H -0.7187 -0.4642 1.4436
H -0.8759 -2.4325 -0.0340
H 0.7233 -2.3735 0.7636
H -0.9004 -0.0375 -1.5235

Vibrational wavenumbers, cm⁻¹: 35, 100, 135, 152, 189, 260, 295, 402, 480, 567, 599, 627, 653, 667, 751, 831, 883, 936, 969, 1040, 1104, 1150, 1194, 1215, 1258, 1272, 1332, 1343, 1373, 1382, 1422, 1512, 1818, 1861, 3070, 3079, 3106, 3140, 3619
Zero-point energy: 274.1 kJ/mol
Entropy at 298.15 K (vibrations below 60 cm^-1 counted as 60): 398.1 J/(mol K)
Rotational constants (GHz): 1.463, 0.992, 0.719

## O=C1NC(=O)[C@@H](CF)[C@H]1Cl, C5H5ClFNO2

15
O=C1NC(=O)[C@@H](CF)[C@H]1Cl C5H5ClFNO2
O -1.0036 0.4939 2.8485
C -0.5256 0.1671 1.7985
N 0.3090 -0.9167 1.5829
C 0.8289 -0.9948 0.3027
O 1.5116 -1.8873 -0.1250
C 0.4135 0.2804 -0.4175
C 0.1804 0.0701 -1.8924
F -0.0108 1.3064 -2.4856
C -0.7325 0.8273 0.4345
Cl -2.3388 0.3033 -0.1329
H 0.5215 -1.5920 2.2997
H 1.2557 0.9708 -0.3091
H 1.0528 -0.4003 -2.3394
H -0.7032 -0.5356 -2.0788
H -0.7590 1.9074 0.5139

Vibrational wavenumbers, cm⁻¹: 48, 82, 138, 168, 208, 245, 315, 423, 438, 583, 587, 638, 646, 694, 726, 789, 889, 914, 973, 1061, 1100, 1160, 1198, 1234, 1242, 1278, 1305, 1349, 1367, 1376, 1433, 1521, 1812, 1856, 3044, 3090, 3150, 3161, 3624
Zero-point energy: 274.3 kJ/mol
Entropy at 298.15 K (vibrations below 60 cm^-1 counted as 60): 398.0 J/(mol K)
Rotational constants (GHz): 1.389, 1.090, 0.719

## CC(C)C(=O)C(=O)[S@](C)=O, C6H10O3S

20
CC(C)C(=O)C(=O)[S@](C)=O C6H10O3S
C 0.1753 -1.1483 1.6047
C 0.5447 0.3242 1.3834
C -0.0796 1.2280 2.4321
C 0.1022 0.7152 0.0002
O -0.8521 1.4130 -0.2590
C 0.9202 0.1587 -1.1752
O 1.9686 -0.4027 -1.0529
S 0.2709 0.5227 -2.8817
C -1.1566 -0.5723 -2.6986
O 1.2144 -0.1372 -3.7990
H 0.6398 -1.7970 0.8644
H 0.5140 -1.4630 2.5899
H -0.9065 -1.2778 1.5608
H 1.6341 0.4023 1.4000
H 0.2709 0.9408 3.4219
H 0.1781 2.2717 2.2628
H -1.1650 1.1457 2.4122
H -0.8048 -1.5723 -2.4534
H -1.6421 -0.5784 -3.6709
H -1.8267 -0.1733 -1.9417

Vibrational wavenumbers, cm⁻¹: 30, 53, 85, 125, 171, 198, 208, 217, 229, 252, 262, 302, 333, 389, 417, 479, 582, 677, 697, 763, 799, 917, 940, 957, 970, 984, 1107, 1135, 1144, 1173, 1218, 1321, 1324, 1386, 1408, 1426, 1462, 1476, 1494, 1497, 1512, 1519, 1754, 1785, 3040, 3050, 3050, 3058, 3120, 3130, 3132, 3133, 3156, 3171
Zero-point energy: 408.0 kJ/mol
Entropy at 298.15 K (vibrations below 60 cm^-1 counted as 60): 455.3 J/(mol K)
Rotational constants (GHz): 2.297, 0.674, 0.622